## Calculated reaction enthalpies from bond strengths (isolated molecules, 298.15 K, bond dissociation enthalpies in kJ/mol, ±2 kJ/mol)

CSC(=O)C(=O)B(O)O + [H][H] → O=CB(O)O + CSC=O; broken C-C in CSC(=O)C(=O)B(O)O 286.1, H-H in [H][H] 435.4; formed C-H in O=CB(O)O 351.5, C-H in CSC=O 369.5; ΔH 721.5 - 721.0 = 0.5 kJ/mol

CSC(=O)C(=O)C#N + OO → CSC(=O)C(=O)O + N#CO; broken C-C in CSC(=O)C(=O)C#N 431.7, O-O in OO 209.5; formed C-O in CSC(=O)C(=O)O 456.9, C-O in N#CO 491.9; ΔH 641.2 - 948.8 = -307.6 kJ/mol

CSC(=O)C(=O)C(=O)O + Cl → CCl + O=C(O)C(=O)C(=O)S; broken C-S in CSC(=O)C(=O)C(=O)O 330.2, Cl-H in Cl 431.1; formed C-Cl in CCl 349.7, S-H in O=C(O)C(=O)C(=O)S 377.7; ΔH 761.3 - 727.4 = 33.9 kJ/mol

CSC(=O)C(=O)C(C)=O + [H][H] → CS + CC(=O)C(=O)C=O; broken S-C in CSC(=O)C(=O)C(C)=O 271.7, H-H in [H][H] 435.4; formed S-H in CS 360.3, C-H in CC(=O)C(=O)C=O 329.4; ΔH 707.1 - 689.7 = 17.4 kJ/mol

CSC(=O)C(=O)CF + C → CCF + CSC(=O)C=O; broken C-C in CSC(=O)C(=O)CF 348.5, C-H in C 438.0; formed C-C in CCF 388.2, C-H in CSC(=O)C=O 366.2; ΔH 786.5 - 754.4 = 32.1 kJ/mol

CSC(=O)C=O + BrBr → Br + CSC(=O)C(=O)Br; broken H-C in CSC(=O)C=O 366.2, Br-Br in BrBr 192.5; formed H-Br in Br 364.7, C-Br in CSC(=O)C(=O)Br 279.5; ΔH 558.7 - 644.2 = -85.5 kJ/mol

N#CC(=O)C(=O)C(=O)O + O → O=C(O)C(=O)C(=O)O + C#N; broken C-C in N#CC(=O)C(=O)C(=O)O 374.0, O-H in O 496.4; formed C-O in O=C(O)C(=O)C(=O)O 406.7, C-H in C#N 528.3; ΔH 870.4 - 935.0 = -64.6 kJ/mol

N#CC(=O)C=O + F → N#CC(=O)C(=O)F + [H][H]; broken C-H in N#CC(=O)C=O 361.5, F-H in F 570.3; formed C-F in N#CC(=O)C(=O)F 467.8, H-H in [H][H] 435.4; ΔH 931.8 - 903.2 = 28.6 kJ/mol